## Enthalpies of homolysis, computed (isolated molecules, 298.15 K, machine-learned potential, ±2 kJ/mol)

### CCC(O)C=CC=O

bond: radicals formed; enthalpy of homolysis (kJ/mol)
- C-H: CCC(O)C=[C]C=O + hydrogen atom, [H]; 463
- C-H: CCC(O)[C]=CC=O + hydrogen atom, [H]; 453
- O-H: CCC([O])C=CC=O + hydrogen atom, [H]; 447
- C-H: [CH2]CC(O)C=CC=O + hydrogen atom, [H]; 423
- C-H: C[CH]C(O)C=CC=O + hydrogen atom, [H]; 417
- C-C: CC[CH]O + [CH]=CC=O; 415
- C-C: [CH]=CC(O)CC + formyl radical, [CH]=O; 407
- C-C: methyl radical, [CH3] + [CH2]C(O)C=CC=O; 380
- C-H: CCC(O)C=C[C]=O + hydrogen atom, [H]; 379
- C-O: CC[CH]C=CC=O + hydroxyl radical, [OH]; 327
- C-H: CC[C](O)C=CC=O + hydrogen atom, [H]; 276
- C-C: ethyl radical, [CH2]C + O=CC=C[CH]O; 246

### N=C(CS)OCB(O)O

- B-O: N=C(CS)OC[B]O + hydroxyl radical, [OH]; 628
- O-H: N=C(CS)OCB([O])O + hydrogen atom, [H]; 491
- C-B: [CH2]OC(=N)CS + O[B]O; 428
- N-H: [N]=C(CS)OCB(O)O + hydrogen atom, [H]; 414
- C-O: N=[C]CS + [O]CB(O)O; 405
- C-H: N=C(CS)O[CH]B(O)O + hydrogen atom, [H]; 389
- S-H: N=C(C[S])OCB(O)O + hydrogen atom, [H]; 367
- C-H: N=C([CH]S)OCB(O)O + hydrogen atom, [H]; 367
- C-C: N=[C]OCB(O)O + [CH2]S; 367
- C-O: N=C([O])CS + [CH2]B(O)O; 316
- C-S: [CH2]C(=N)OCB(O)O + sulfanyl radical, [SH]; 283

### CC(=O)c1nsc(S)n1

- C-C: acetyl radical, C[C]=O + Sc1n[c]ns1; 402
- C-H: [CH2]C(=O)c1nsc(S)n1 + hydrogen atom, [H]; 401
- C-S: CC(=O)c1n[c]sn1 + sulfanyl radical, [SH]; 371
- C-C: methyl radical, [CH3] + O=[C]c1nsc(S)n1; 370
- S-H: CC(=O)c1nsc([S])n1 + hydrogen atom, [H]; 354

### CC1=CC(=O)OC1=O

- C-H: CC1=[C]C(=O)OC1=O + hydrogen atom, [H]; 497
- C-C: methyl radical, [CH3] + O=C1[C]=CC(=O)O1; 474
- C-H: [CH2]C1=CC(=O)OC1=O + hydrogen atom, [H]; 369